# Computed conformers (isolated molecules, atoms numbered as in the SMILES, hydrogens last, from a machine-learned potential, ±0.1 kcal/mol)

## O=C(Cn1cnnn1)c1nnc[nH]1

conformer: shape | energy above the lowest (kcal/mol)
1: O1-C2-C3-N4 9°; C2-C3-N4-C5 -72°; O1-C2-C9-N10 178° | 0.00
2: O1-C2-C3-N4 -112°; C2-C3-N4-C5 -93°; O1-C2-C9-N10 -171° | 0.44

18
O=C(Cn1cnnn1)c1nnc[nH]1 conformer 1, 0.00 kcal/mol
O -1.1734 -0.1416 -0.9709
C -0.1214 -0.0739 -0.3770
C -0.0095 0.3056 1.0891
N -1.2988 0.3638 1.7181
C -2.2992 1.2477 1.6023
N -3.3151 0.8437 2.3256
N -2.9162 -0.3306 2.8847
N -1.7176 -0.6313 2.5251
C 1.1513 -0.3351 -1.0582
N 2.3463 -0.2553 -0.5227
N 3.2529 -0.5614 -1.5047
C 2.5663 -0.8162 -2.5946
N 1.2382 -0.6856 -2.3672
H 0.5952 -0.4274 1.6177
H 0.5011 1.2653 1.1675
H -2.2541 2.1400 1.0058
H 2.9886 -1.0915 -3.5439
H 0.4652 -0.8163 -2.9968

18
O=C(Cn1cnnn1)c1nnc[nH]1 conformer 2, 0.44 kcal/mol
O 2.3186 0.7779 0.5284
C 1.1838 0.3660 0.6134
C 0.8490 -1.0393 1.0900
N 0.3071 -1.8382 0.0135
C -0.9578 -2.0751 -0.3697
N -0.9420 -2.8407 -1.4337
N 0.3737 -3.0662 -1.7027
N 1.1300 -2.4711 -0.8478
C 0.0450 1.2257 0.2615
N -1.2233 0.9523 0.4615
N -1.9478 2.0315 0.0255
C -1.0858 2.9149 -0.4221
N 0.1815 2.4567 -0.2928
H 0.1117 -0.9936 1.8885
H 1.7642 -1.5083 1.4368
H -1.8194 -1.6663 0.1248
H -1.3391 3.8732 -0.8379
H 1.0504 2.9005 -0.5372

## O=C(Cn1ncnn1)[C@H]1CCC[C@H]1O[C@H](Cl)Br

1: O1-C2-C3-N4 -8°; C2-C3-N4-N5 -81°; O1-C2-C9-C10 -33°; C12-C13-O14-C15 -118°; C13-O14-C15-Cl16 59° | 0.00
2: O1-C2-C3-N4 162°; C2-C3-N4-N5 130°; O1-C2-C9-C10 -13°; C12-C13-O14-C15 -113°; C13-O14-C15-Cl16 63° | 0.16
3: O1-C2-C3-N4 -154°; C2-C3-N4-N5 -127°; O1-C2-C9-C10 -142°; C12-C13-O14-C15 -127°; C13-O14-C15-Cl16 -168° | 2.08
4: O1-C2-C3-N4 17°; C2-C3-N4-N5 67°; O1-C2-C9-C10 149°; C12-C13-O14-C15 -141°; C13-O14-C15-Cl16 -169° | 2.87
5: O1-C2-C3-N4 149°; C2-C3-N4-N5 -63°; O1-C2-C9-C10 -26°; C12-C13-O14-C15 -61°; C13-O14-C15-Cl16 -67° | 2.92

## O=C(Cn1ncnn1)[C@H]1CCC[C@H]1O[C@@H](Cl)Br

1: O1-C2-C3-N4 159°; C2-C3-N4-N5 -56°; O1-C2-C9-C10 -11°; C12-C13-O14-C15 -123°; C13-O14-C15-Cl16 -56° | 0.00
2: O1-C2-C3-N4 141°; C2-C3-N4-N5 -70°; O1-C2-C9-C10 -4°; C12-C13-O14-C15 -79°; C13-O14-C15-Cl16 161° | 1.00
3: O1-C2-C3-N4 164°; C2-C3-N4-N5 93°; O1-C2-C9-C10 -10°; C12-C13-O14-C15 -103°; C13-O14-C15-Cl16 78° | 1.08
4: O1-C2-C3-N4 143°; C2-C3-N4-N5 -71°; O1-C2-C9-C10 -1°; C12-C13-O14-C15 -80°; C13-O14-C15-Cl16 162° | 1.26
5: O1-C2-C3-N4 -150°; C2-C3-N4-N5 53°; O1-C2-C9-C10 -143°; C12-C13-O14-C15 -127°; C13-O14-C15-Cl16 74° | 2.60

## O=C(Cn1ncnn1)[C@H]1CCC[C@@H]1O[C@H](Cl)Br

1: O1-C2-C3-N4 142°; C2-C3-N4-N5 -82°; O1-C2-C9-C10 -85°; C12-C13-O14-C15 144°; C13-O14-C15-Cl16 59° | 0.00
2: O1-C2-C3-N4 -164°; C2-C3-N4-N5 -84°; O1-C2-C9-C10 -90°; C12-C13-O14-C15 147°; C13-O14-C15-Cl16 59° | 0.25
3: O1-C2-C3-N4 -147°; C2-C3-N4-N5 -110°; O1-C2-C9-C10 -33°; C12-C13-O14-C15 124°; C13-O14-C15-Cl16 63° | 2.51
4: O1-C2-C3-N4 -132°; C2-C3-N4-N5 76°; O1-C2-C9-C10 -34°; C12-C13-O14-C15 69°; C13-O14-C15-Cl16 46° | 2.54
5: O1-C2-C3-N4 152°; C2-C3-N4-N5 -87°; O1-C2-C9-C10 -106°; C12-C13-O14-C15 120°; C13-O14-C15-Cl16 -73° | 2.65

## O=C(Cn1ncnn1)[C@H]1CCC[C@@H]1O[C@@H](Cl)Br

1: O1-C2-C3-N4 163°; C2-C3-N4-N5 -75°; O1-C2-C9-C10 -82°; C12-C13-O14-C15 143°; C13-O14-C15-Cl16 -62° | 0.00
2: O1-C2-C3-N4 165°; C2-C3-N4-N5 -63°; O1-C2-C9-C10 -24°; C12-C13-O14-C15 100°; C13-O14-C15-Cl16 -62° | 0.64
3: O1-C2-C3-N4 164°; C2-C3-N4-N5 115°; O1-C2-C9-C10 -29°; C12-C13-O14-C15 101°; C13-O14-C15-Cl16 -61° | 1.31
4: O1-C2-C3-N4 158°; C2-C3-N4-N5 85°; O1-C2-C9-C10 -100°; C12-C13-O14-C15 167°; C13-O14-C15-Cl16 93° | 1.73
5: O1-C2-C3-N4 -156°; C2-C3-N4-N5 -95°; O1-C2-C9-C10 -30°; C12-C13-O14-C15 104°; C13-O14-C15-Cl16 164° | 1.81

## O=C(Cn1nnc(O)n1)c1ccncn1

1: O1-C2-C3-N4 3°; C2-C3-N4-N5 -92°; N6-C7-O8-H18 1°; O1-C2-C10-C11 0° | 0.00
2: O1-C2-C3-N4 3°; C2-C3-N4-N5 -94°; N6-C7-O8-H18 179°; O1-C2-C10-C11 1° | 0.95
3: O1-C2-C3-N4 -130°; C2-C3-N4-N5 -138°; N6-C7-O8-H18 0°; O1-C2-C10-C11 17° | 1.24
4: O1-C2-C3-N4 128°; C2-C3-N4-N5 -32°; N6-C7-O8-H18 0°; O1-C2-C10-C11 -15° | 1.60
5: O1-C2-C3-N4 -129°; C2-C3-N4-N5 -136°; N6-C7-O8-H18 -179°; O1-C2-C10-C11 15° | 2.33